A distorted molecule: calculated positions (Å) and forces (kJ/mol/Å, ±0.9); atoms in the order of the SMILES, hydrogens last

CCC(=O)/C=C(\O)[Si](C)(C)C

Energy above the relaxed shape: 190.4 kJ/mol

C1: at (1.010, -0.453, -4.517); force (49.4, 127.1, 41.7)
C2: at (0.782, 0.325, -3.195); force (19.6, 120.1, -148.6)
C3: at (0.343, -0.607, -2.094); force (91.1, 1417.7, 343.4)
O4: at (0.253, -1.689, -2.243); force (-130.5, -1348.1, -165.7)
C5: at (0.092, 0.130, -0.744); force (40.7, -100.6, 154.3)
C6: at (-0.198, -0.622, 0.467); force (99.3, 347.7, -577.8)
O7: at (-0.418, -1.875, 0.263); force (-85.7, -306.9, 202.8)
Si8: at (-0.503, 0.180, 2.057); force (71.8, 27.7, 179.8)
C9: at (0.727, -0.596, 3.261); force (-160.1, -304.9, -131.1)
C10: at (-0.126, 2.006, 1.961); force (32.6, 125.1, -48.3)
C11: at (-2.259, -0.132, 2.553); force (-78.3, -112.7, 19.3)
H12: at (1.358, 0.190, -5.341); force (-24.6, -2.9, 41.5)
H13: at (0.102, -0.920, -4.809); force (-67.1, -50.1, -32.7)
H14: at (1.770, -1.200, -4.379); force (19.5, -43.3, 11.7)
H15: at (0.044, 1.170, -3.346); force (51.4, -99.0, 26.0)
H16: at (1.709, 0.855, -2.906); force (-33.4, -36.1, 9.1)
H17: at (0.388, 1.201, -0.717); force (-44.2, -87.6, 13.1)
H18: at (-0.254, -2.195, -0.623); force (24.8, 29.1, -78.8)
H19: at (1.706, -0.360, 2.965); force (135.0, 34.6, -31.2)
H20: at (0.555, -0.305, 4.250); force (-17.0, 48.9, 152.9)
H21: at (0.639, -1.783, 3.232); force (12.0, 233.0, 1.6)
H22: at (-0.232, 2.505, 2.946); force (-29.6, -38.6, -37.8)
H23: at (-0.808, 2.524, 1.237); force (47.1, -34.7, 64.1)
H24: at (0.918, 2.303, 1.667); force (-82.3, -66.4, 3.2)
H25: at (-2.487, -1.256, 2.571); force (26.0, 149.5, -42.2)
H26: at (-2.961, 0.414, 1.873); force (39.4, -57.4, 68.6)
H27: at (-2.413, 0.156, 3.605); force (-6.7, 28.6, -39.1)